Conformers, computed (gas phase, atoms numbered as in the SMILES, hydrogens last, ±0.4 kJ/mol):

C[C@H](CP(C)C)c1cc(Oc2cc[nH]c2)c([N+](=O)[O-])c(Cl)c1O

conformer: shape, relative energy (kJ/mol)
1: C1-C2-C3-P4 174°; C2-C3-P4-C5 90°; C1-C2-C7-C8 -123°; C8-C9-O10-C11 -18°; C9-O10-C11-C12 -59°, 0.00
2: C1-C2-C3-P4 67°; C2-C3-P4-C5 177°; C1-C2-C7-C8 24°; C8-C9-O10-C11 -12°; C9-O10-C11-C12 -74°, 1.62
3: C1-C2-C3-P4 -177°; C2-C3-P4-C5 -67°; C1-C2-C7-C8 -118°; C8-C9-O10-C11 -33°; C9-O10-C11-C12 -50°, 2.00
4: C1-C2-C3-P4 70°; C2-C3-P4-C5 -179°; C1-C2-C7-C8 23°; C8-C9-O10-C11 -124°; C9-O10-C11-C12 -155°, 7.57
5: C1-C2-C3-P4 68°; C2-C3-P4-C5 178°; C1-C2-C7-C8 22°; C8-C9-O10-C11 121°; C9-O10-C11-C12 164°, 7.68

C[C@H](CP(C)C)c1ccnc(N/C=N/O)c1

1: C1-C2-C3-P4 172°; C2-C3-P4-C5 -172°; C1-C2-C7-C8 -123°; N10-C11-N12-C13 -176°; C11-N12-C13-N14 -2°, 0.00
2: C1-C2-C3-P4 174°; C2-C3-P4-C5 -168°; C1-C2-C7-C8 53°; N10-C11-N12-C13 -180°; C11-N12-C13-N14 176°, 3.69
3: C1-C2-C3-P4 68°; C2-C3-P4-C5 177°; C1-C2-C7-C8 57°; N10-C11-N12-C13 179°; C11-N12-C13-N14 0°, 4.51
4: C1-C2-C3-P4 173°; C2-C3-P4-C5 89°; C1-C2-C7-C8 -125°; N10-C11-N12-C13 -175°; C11-N12-C13-N14 179°, 4.75
5: C1-C2-C3-P4 61°; C2-C3-P4-C5 -97°; C1-C2-C7-C8 -115°; N10-C11-N12-C13 -179°; C11-N12-C13-N14 0°, 6.05

C[C@H](CP(C)C)c1ccnc(N/C=N\O)c1

1: C1-C2-C3-P4 173°; C2-C3-P4-C5 -170°; C1-C2-C7-C8 -128°; N10-C11-N12-C13 0°; C11-N12-C13-N14 -180°, 0.00
2: C1-C2-C3-P4 65°; C2-C3-P4-C5 175°; C1-C2-C7-C8 -122°; N10-C11-N12-C13 1°; C11-N12-C13-N14 -180°, 3.66
3: C1-C2-C3-P4 70°; C2-C3-P4-C5 178°; C1-C2-C7-C8 -119°; N10-C11-N12-C13 0°; C11-N12-C13-N14 -179°, 3.72
4: C1-C2-C3-P4 177°; C2-C3-P4-C5 -72°; C1-C2-C7-C8 -115°; N10-C11-N12-C13 0°; C11-N12-C13-N14 -179°, 4.09
5: C1-C2-C3-P4 66°; C2-C3-P4-C5 174°; C1-C2-C7-C8 52°; N10-C11-N12-C13 177°; C11-N12-C13-N14 -179°, 8.41

C[C@H](CP(C)C)c1ccnc2cncnc12

1: C1-C2-C3-P4 -70°; C2-C3-P4-C5 166°; C1-C2-C7-C8 22°, 0.00
2: C1-C2-C3-P4 70°; C2-C3-P4-C5 79°; C1-C2-C7-C8 22°, 1.09
3: C1-C2-C3-P4 -174°; C2-C3-P4-C5 -69°; C1-C2-C7-C8 -112°, 3.78
4: C1-C2-C3-P4 71°; C2-C3-P4-C5 179°; C1-C2-C7-C8 61°, 5.03

C[C@H](CP(C)C)n1cccc1

1: C1-C2-C3-P4 175°; C2-C3-P4-C5 89°; C1-C2-N7-C8 55°, 0.00
2: C1-C2-C3-P4 172°; C2-C3-P4-C5 65°; C1-C2-N7-C8 -114°, 8.79
3: C1-C2-C3-P4 69°; C2-C3-P4-C5 78°; C1-C2-N7-C8 -119°, 9.06
4: C1-C2-C3-P4 62°; C2-C3-P4-C5 163°; C1-C2-N7-C8 -122°, 10.54

C[C@H](C[P@](C)c1cc(NN)ccc1O)[C@@]12CC[C@@H]1CCCS2

1: C1-C2-C3-P4 -56°; C2-C3-P4-C5 -107°; C3-P4-C6-C7 50°; C7-C8-N9-N10 25°; C8-N9-N10-H34 33°; C2 on C15 axial; C16 on C15 axial; C17 on C18 axial, 0.00
2: C1-C2-C3-P4 96°; C2-C3-P4-C5 -81°; C3-P4-C6-C7 97°; C7-C8-N9-N10 -27°; C8-N9-N10-H34 85°; C2 on C15 axial; C16 on C15 axial; C17 on C18 axial, 0.53
3: C1-C2-C3-P4 -77°; C2-C3-P4-C5 178°; C3-P4-C6-C7 50°; C7-C8-N9-N10 -151°; C8-N9-N10-H34 -87°, 1.16
4: C1-C2-C3-P4 62°; C2-C3-P4-C5 36°; C3-P4-C6-C7 109°; C7-C8-N9-N10 25°; C8-N9-N10-H34 -151°; C2 on C15 axial; C16 on C15 axial; C17 on C18 axial, 5.30
5: C1-C2-C3-P4 55°; C2-C3-P4-C5 -97°; C3-P4-C6-C7 42°; C7-C8-N9-N10 -27°; C8-N9-N10-H34 -32°, 5.82